Calculated proton affinities (isolated molecules, 298.15 K, from a machine-learned potential, ±0.5 kcal/mol):

**CC(OO)c1ccc(N)cc1**

| ion formed | atom | proton affinity (kcal/mol) |
| --- | --- | --- |
| CC(OO)c1ccc([NH3+])cc1 | N | 211.7 |
| CC(O[OH2+])c1ccc(N)cc1 | O | 188.8 |

**O=C(CBr)c1cccc(S)c1**

| ion formed | atom | proton affinity (kcal/mol) |
| --- | --- | --- |
| [OH+]=C(CBr)c1cccc(S)c1 | O | 203.0 |
| O=C(CBr)c1cccc([SH2+])c1 | S | 185.7 |

**OCCc1ccc(Br)o1**

| ion formed | atom | proton affinity (kcal/mol) |
| --- | --- | --- |
| [OH2+]CCc1ccc(Br)o1 | O | 194.3 |